Weakest bonds, calculated (isolated molecules, 298.15 K, from a machine-learned potential, ±0.5 kcal/mol)

molecule: weakest bond, bond dissociation enthalpy (kcal/mol)
COOC(C)CCO: O-O, 39.0
OOC1CCCCC1: O-O, 44.6
O=[N+]([O-])N1CCC(Cc2ccccc2)C1: N-N, 47.3
NCCCO[N+](=O)[O-]: N-O, 41.5